# Calculated bond strengths (isolated molecules, 298.15 K, ±1.9 kJ/mol)

## CC(C)CCc1ccccc1

bond	radicals formed	bond dissociation enthalpy (kJ/mol)
C-C	methyl radical, [CH3] + C[CH]CCc1ccccc1	369.3
C-C	isopropyl radical, C[CH]C + [CH2]Cc1ccccc1	368.1
C-C	[CH2]C(C)C + benzyl radical, [CH2]c1ccccc1	323.2
C-C	[CH2]CC(C)C + phenyl radical, [c]1ccccc1	429.9
C-H	[CH2]C(C)CCc1ccccc1 + hydrogen atom, [H]	424.7
C-H	C[C](C)CCc1ccccc1 + hydrogen atom, [H]	402.8
C-H	CC(C)[CH]Cc1ccccc1 + hydrogen atom, [H]	417.2
C-H	CC(C)C[CH]c1ccccc1 + hydrogen atom, [H]	366.3
C-H	CC(C)CCc1[c]cccc1 + hydrogen atom, [H]	469.9
C-H	CC(C)CCc1c[c]ccc1 + hydrogen atom, [H]	470.2
C-H	CC(C)CCc1cc[c]cc1 + hydrogen atom, [H]	472.3

## CCB(O)O

bond	radicals formed	bond dissociation enthalpy (kJ/mol)
C-C	methyl radical, [CH3] + [CH2]B(O)O	352.8
C-B	ethyl radical, [CH2]C + O[B]O	426.6
B-O	CC[B]O + hydroxyl radical, [OH]	622.3
C-H	[CH2]CB(O)O + hydrogen atom, [H]	415.7
C-H	C[CH]B(O)O + hydrogen atom, [H]	391.8
O-H	CCB([O])O + hydrogen atom, [H]	477.5